Computed enthalpies of homolysis (isolated molecules, 298.15 K, from a machine-learned potential, ±0.5 kcal/mol):

CC(=O)C1CCN(C(C)(C)C)C1:

| bond | radicals formed | enthalpy of homolysis (kcal/mol) |
| --- | --- | --- |
| C-C | methyl radical ([CH3]) + CC(C)(C)N1CCC([C]=O)C1 | 84.0 |
| C-C | acetyl radical (C[C]=O) + CC(C)(C)N1C[CH]CC1 | 81.0 |
| C-N | CC(=O)C1CC[N]C1 + tert-butyl radical (C[C](C)C) | 75.2 |
| C-C | C[C](C)N1CCC(C(C)=O)C1 + methyl radical ([CH3]) | 80.4 |
| C-H | [CH2]C(=O)C1CCN(C(C)(C)C)C1 + hydrogen atom ([H]) | 95.7 |
| C-H | CC(=O)[C]1CCN(C(C)(C)C)C1 + hydrogen atom ([H]) | 87.1 |
| C-H | CC(=O)C1[CH]CN(C(C)(C)C)C1 + hydrogen atom ([H]) | 97.4 |
| C-H | CC(=O)C1C[CH]N(C(C)(C)C)C1 + hydrogen atom ([H]) | 89.6 |
| C-H | [CH2]C(C)(C)N1CCC(C(C)=O)C1 + hydrogen atom ([H]) | 101.9 |
| C-H | CC(=O)C1[CH]N(C(C)(C)C)CC1 + hydrogen atom ([H]) | 87.3 |

CC(=O)C1CCN(C(C)C)C1:

| bond | radicals formed | enthalpy of homolysis (kcal/mol) |
| --- | --- | --- |
| C-C | methyl radical ([CH3]) + CC(C)N1CCC([C]=O)C1 | 84.2 |
| C-C | acetyl radical (C[C]=O) + CC(C)N1C[CH]CC1 | 81.0 |
| C-N | CC(=O)C1CC[N]C1 + isopropyl radical (C[CH]C) | 77.9 |
| C-C | C[CH]N1CCC(C(C)=O)C1 + methyl radical ([CH3]) | 82.6 |
| C-H | [CH2]C(=O)C1CCN(C(C)C)C1 + hydrogen atom ([H]) | 96.4 |
| C-H | CC(=O)[C]1CCN(C(C)C)C1 + hydrogen atom ([H]) | 87.2 |
| C-H | CC(=O)C1[CH]CN(C(C)C)C1 + hydrogen atom ([H]) | 98.1 |
| C-H | CC(=O)C1C[CH]N(C(C)C)C1 + hydrogen atom ([H]) | 91.5 |
| C-H | C[C](C)N1CCC(C(C)=O)C1 + hydrogen atom ([H]) | 91.6 |
| C-H | [CH2]C(C)N1CCC(C(C)=O)C1 + hydrogen atom ([H]) | 101.9 |
| C-H | CC(=O)C1[CH]N(C(C)C)CC1 + hydrogen atom ([H]) | 89.0 |

CC(=O)C1CCN(C(F)(F)F)C1:

| bond | radicals formed | enthalpy of homolysis (kcal/mol) |
| --- | --- | --- |
| C-C | methyl radical ([CH3]) + O=[C]C1CCN(C(F)(F)F)C1 | 85.2 |
| C-C | acetyl radical (C[C]=O) + FC(F)(F)N1C[CH]CC1 | 80.2 |
| C-N | CC(=O)C1CC[N]C1 + F[C](F)F | 94.5 |
| C-F | CC(=O)C1CCN([C](F)F)C1 + fluorine atom ([F]) | 124.9 |
| C-H | [CH2]C(=O)C1CCN(C(F)(F)F)C1 + hydrogen atom ([H]) | 96.4 |
| C-H | CC(=O)[C]1CCN(C(F)(F)F)C1 + hydrogen atom ([H]) | 87.8 |
| C-H | CC(=O)C1[CH]CN(C(F)(F)F)C1 + hydrogen atom ([H]) | 98.0 |
| C-H | CC(=O)C1C[CH]N(C(F)(F)F)C1 + hydrogen atom ([H]) | 94.2 |
| C-H | CC(=O)C1[CH]N(C(F)(F)F)CC1 + hydrogen atom ([H]) | 93.5 |

CC(=O)C1CCN(C(N)=O)C1:

| bond | radicals formed | enthalpy of homolysis (kcal/mol) |
| --- | --- | --- |
| C-C | methyl radical ([CH3]) + NC(=O)N1CCC([C]=O)C1 | 85.1 |
| C-C | acetyl radical (C[C]=O) + NC(=O)N1C[CH]CC1 | 82.1 |
| C-N | CC(=O)C1CC[N]C1 + N[C]=O | 89.5 |
| C-N | CC(=O)C1CCN([C]=O)C1 + amino radical ([NH2]) | 97.4 |
| C-H | [CH2]C(=O)C1CCN(C(N)=O)C1 + hydrogen atom ([H]) | 96.0 |
| C-H | CC(=O)[C]1CCN(C(N)=O)C1 + hydrogen atom ([H]) | 89.1 |
| C-H | CC(=O)C1[CH]CN(C(N)=O)C1 + hydrogen atom ([H]) | 99.1 |
| C-H | CC(=O)C1C[CH]N(C(N)=O)C1 + hydrogen atom ([H]) | 92.1 |
| N-H | CC(=O)C1CCN(C([NH])=O)C1 + hydrogen atom ([H]) | 108.2 |
| C-H | CC(=O)C1[CH]N(C(N)=O)CC1 + hydrogen atom ([H]) | 91.0 |

CC(=O)C1CCN(C)C1:

| bond | radicals formed | enthalpy of homolysis (kcal/mol) |
| --- | --- | --- |
| C-C | methyl radical ([CH3]) + CN1CCC([C]=O)C1 | 84.3 |
| C-C | acetyl radical (C[C]=O) + CN1C[CH]CC1 | 81.2 |
| C-N | CC(=O)C1CC[N]C1 + methyl radical ([CH3]) | 78.2 |
| C-H | [CH2]C(=O)C1CCN(C)C1 + hydrogen atom ([H]) | 95.9 |
| C-H | CC(=O)[C]1CCN(C)C1 + hydrogen atom ([H]) | 87.6 |
| C-H | CC(=O)C1[CH]CN(C)C1 + hydrogen atom ([H]) | 98.1 |
| C-H | CC(=O)C1C[CH]N(C)C1 + hydrogen atom ([H]) | 91.3 |
| C-H | [CH2]N1CCC(C(C)=O)C1 + hydrogen atom ([H]) | 93.3 |
| C-H | CC(=O)C1[CH]N(C)CC1 + hydrogen atom ([H]) | 89.3 |

CC(=O)C1CCN(C=O)C1:

| bond | radicals formed | enthalpy of homolysis (kcal/mol) |
| --- | --- | --- |
| C-C | methyl radical ([CH3]) + O=[C]C1CCN(C=O)C1 | 85.2 |
| C-C | acetyl radical (C[C]=O) + O=CN1C[CH]CC1 | 81.4 |
| C-N | CC(=O)C1CC[N]C1 + formyl radical ([CH]=O) | 92.1 |
| C-H | [CH2]C(=O)C1CCN(C=O)C1 + hydrogen atom ([H]) | 96.0 |
| C-H | CC(=O)[C]1CCN(C=O)C1 + hydrogen atom ([H]) | 88.9 |
| C-H | CC(=O)C1[CH]CN(C=O)C1 + hydrogen atom ([H]) | 99.1 |
| C-H | CC(=O)C1C[CH]N(C=O)C1 + hydrogen atom ([H]) | 91.9 |
| C-H | CC(=O)C1CCN([C]=O)C1 + hydrogen atom ([H]) | 94.3 |
| C-H | CC(=O)C1[CH]N(C=O)CC1 + hydrogen atom ([H]) | 90.1 |